## Computed reaction thermochemistry (gas phase, 298.15 K, ±2 kJ/mol)

| reaction | reaction enthalpy (kJ/mol) |
| --- | --- |
| C=CCC(O)C=C + hydrogen ([H][H]) -> C=CCC(O)CC | -131.7 |
| C=CCC(O)C=C -> C=CCC(=O)C=C + hydrogen ([H][H]) | 59.9 |
| C=CCC(O)C=C + hydrogen bromide (Br) -> C=CC(O)CC(C)Br | -83.6 |
| C=CCC(O)C=C + methane (C) -> 1-butene (C=CCC) + allyl alcohol (C=CCO) | 31.3 |
| c1cnc2nocc2c1 + chlorine (ClCl) -> Clc1cnc2nocc2c1 + hydrogen chloride (Cl) | -116.1 |
| c1cnc2nocc2c1 + chlorine (ClCl) -> Clc1ccnc2nocc12 + hydrogen chloride (Cl) | -121.1 |
| c1cnc2nocc2c1 + nitric acid (O[N+](=O)[O-]) -> O=[N+]([O-])c1onc2ncccc12 + water (O) | -91.2 |
| c1cnc2nocc2c1 + nitric acid (O[N+](=O)[O-]) -> O=[N+]([O-])c1ccnc2nocc12 + water (O) | -114.3 |